# Electron affinities of radicals (calculated, gas phase, 298.15 K, ±2 kJ/mol)

radical: anion, electron affinity (kJ/mol)
CC#CC[C](OC(C)=O)C(C)=O: CC#CC[C-](OC(C)=O)C(C)=O, 172.5
[CH2]C(=O)NC(C[Si](C)(C)C)OC(C)=O: [CH2-]C(=O)NC(C[Si](C)(C)C)OC(C)=O, 188.9
CC(=O)[CH]CC(OC(C)=O)P(C)C: CC(=O)[CH-]CC(OC(C)=O)P(C)C, 195.4
[CH2]C(=O)OC(C)CC(C)=O: [CH2-]C(=O)OC(C)CC(C)=O, 200.2
CC(=O)[CH]C(C)OC(C)=O: CC(=O)[CH-]C(C)OC(C)=O, 202.5
[CH2]C(=O)CC(C)OC(C)=O: [CH2-]C(=O)CC(C)OC(C)=O, 203.1
[CH2]C(=O)OC(CCC(C)=O)P(C)C: [CH2-]C(=O)OC(CCC(C)=O)P(C)C, 206.7
[CH2]C(=O)CCC(OC(C)=O)P(C)C: [CH2-]C(=O)CCC(OC(C)=O)P(C)C, 207.1
[CH2]C(=O)OC(CC#CC)C(C)=O: [CH2-]C(=O)OC(CC#CC)C(C)=O, 209.3
[CH2]C(=O)C(CC#CC)OC(C)=O: [CH2-]C(=O)C(CC#CC)OC(C)=O, 215.3
[CH2]C(=O)OC(C[Si](C)(C)C)NC(C)=O: [CH2-]C(=O)OC(C[Si](C)(C)C)NC(C)=O, 222.3
CC(=O)[N]C(C[Si](C)(C)C)OC(C)=O: CC(=O)[N-]C(C[Si](C)(C)C)OC(C)=O, 307.4